**Bonds broken and formed (computed, isolated molecules, 298.15 K, bond dissociation enthalpies in kJ/mol, from a machine-learned potential, ±2 kJ/mol)**

COC(=O)C1CC(OC)CO1 + Br -> CBr + COC(=O)C1CC(O)CO1; broken C-O in COC(=O)C1CC(OC)CO1 354, Br-H in Br 365; formed C-Br in CBr 294, O-H in COC(=O)C1CC(O)CO1 453; ΔH 719 - 747 = -28 kJ/mol

COc1cccc(C=O)c1C(C)C + S -> CS + CCc1c(C=O)cccc1OC; broken C-C in COc1cccc(C=O)c1C(C)C 312, S-H in S 380; formed C-S in CS 311, C-H in CCc1c(C=O)cccc1OC 372; ΔH 692 - 683 = 9 kJ/mol

FCCCCF + ClCl -> Cl + FCCC(Cl)CF; broken H-C in FCCCCF 421, Cl-Cl in ClCl 242; formed H-Cl in Cl 431, C-Cl in FCCC(Cl)CF 357; ΔH 663 - 788 = -125 kJ/mol